**Reaction enthalpies from bond strengths (calculated, gas phase, 298.15 K, bond dissociation enthalpies in kJ/mol, ±2 kJ/mol)**

OCC=NCC(F)F + methane (C) → CCN=CCO + FCF; broken C-C in OCC=NCC(F)F 352, C-H in methane (C) 438; formed C-C in CCN=CCO 333, C-H in FCF 425; ΔH 790 - 758 = 32 kJ/mol

OCCC=NCC1CC1 + methane (C) → CC=NCC1CC1 + ethanol (CCO); broken C-C in OCCC=NCC1CC1 391, C-H in methane (C) 438; formed C-C in CC=NCC1CC1 380, C-H in ethanol (CCO) 426; ΔH 829 - 806 = 23 kJ/mol

OCCC=NCO + ammonia (N) → NN=CCCO + methanol (CO); broken N-C in OCCC=NCO 317, N-H in ammonia (N) 449; formed N-N in NN=CCCO 261, C-H in methanol (CO) 402; ΔH 766 - 663 = 103 kJ/mol

SC=NCCl + ammonia (N) → NCN=CS + hydrogen chloride (Cl); broken C-Cl in SC=NCCl 294, N-H in ammonia (N) 449; formed C-N in NCN=CS 317, Cl-H in hydrogen chloride (Cl) 431; ΔH 743 - 748 = -5 kJ/mol

CC(=O)CC=NN + hydrogen peroxide (OO) → acetic acid (CC(=O)O) + NN=CCO; broken C-C in CC(=O)CC=NN 282, O-O in hydrogen peroxide (OO) 210; formed C-O in acetic acid (CC(=O)O) 457, C-O in NN=CCO 327; ΔH 492 - 784 = -292 kJ/mol

CC(C)(C)C=NN + hydrogen chloride (Cl) → CC(C)(C)Cl + C=NN; broken C-C in CC(C)(C)C=NN 378, Cl-H in hydrogen chloride (Cl) 431; formed C-Cl in CC(C)(C)Cl 357, C-H in C=NN 424; ΔH 809 - 781 = 28 kJ/mol